## Isomers of C12H22BN3O2S, computed (gas phase, 298.15 K, machine-learned potential, ±0.3 kcal/mol)

isomer	enthalpy above the lowest of these (kcal/mol)
OB(O)[C@@H]1CCCCCC[C@@H]1CCCc1nnsn1	0.0
OB(O)[C@@H]1CCCCCC[C@H]1CCCc1nnsn1	1.9